Conformers, computed (gas phase, atoms numbered as in the SMILES, hydrogens last, ±0.1 kcal/mol):

OCSCc1cccs1

conformer: shape | energy above the lowest (kcal/mol)
- 1: H10-O1-C2-S3 -55°; O1-C2-S3-C4 -62°; C2-S3-C4-C5 -60°; S3-C4-C5-C6 101° | 0.00
- 2: H10-O1-C2-S3 -56°; O1-C2-S3-C4 -64°; C2-S3-C4-C5 -62°; S3-C4-C5-C6 -67° | 0.96
- 3: H10-O1-C2-S3 -55°; O1-C2-S3-C4 -66°; C2-S3-C4-C5 175°; S3-C4-C5-C6 -109° | 1.94
- 4: H10-O1-C2-S3 91°; O1-C2-S3-C4 -62°; C2-S3-C4-C5 -49°; S3-C4-C5-C6 -63° | 2.12
- 5: H10-O1-C2-S3 45°; O1-C2-S3-C4 62°; C2-S3-C4-C5 -92°; S3-C4-C5-C6 98° | 2.27

17
OCSCc1cccs1 conformer 1, 0.00 kcal/mol
O 1.467 -2.344 -0.035
C 0.420 -2.011 -0.917
S 0.852 -0.735 -2.112
C 1.188 0.628 -0.951
C 0.022 0.993 -0.101
C -0.190 0.637 1.204
C -1.427 1.118 1.715
C -2.132 1.826 0.785
S -1.301 1.909 -0.710
H 2.227 -2.595 -0.567
H -0.402 -1.663 -0.296
H 0.089 -2.863 -1.512
H 1.509 1.457 -1.579
H 2.022 0.339 -0.314
H 0.519 0.048 1.767
H -1.774 0.948 2.723
H -3.089 2.306 0.899

17
OCSCc1cccs1 conformer 2, 0.96 kcal/mol
O -1.753 0.802 -2.259
C -0.463 0.238 -2.264
S -0.416 -1.475 -1.712
C -0.978 -1.233 0.001
C -0.071 -0.370 0.814
C 1.207 -0.631 1.231
C 1.773 0.435 1.979
C 0.915 1.492 2.112
S -0.574 1.190 1.329
H -2.318 0.239 -2.796
H 0.142 0.852 -1.601
H -0.014 0.231 -3.259
H -1.031 -2.237 0.419
H -1.986 -0.824 -0.021
H 1.722 -1.551 0.999
H 2.766 0.420 2.399
H 1.080 2.422 2.628

17
OCSCc1cccs1 conformer 3, 1.94 kcal/mol
O 2.847 -1.341 1.636
C 3.052 -0.697 0.400
S 1.775 0.501 -0.023
C 0.382 -0.655 -0.212
C -0.881 0.095 -0.456
C -1.932 0.257 0.404
C -2.976 1.055 -0.139
C -2.694 1.488 -1.402
S -1.165 0.931 -1.934
H 2.756 -0.659 2.306
H 3.085 -1.483 -0.351
H 3.992 -0.141 0.375
H 0.612 -1.333 -1.034
H 0.288 -1.235 0.704
H -1.952 -0.183 1.390
H -3.890 1.296 0.382
H -3.300 2.101 -2.047

17
OCSCc1cccs1 conformer 4, 2.12 kcal/mol
O 1.369 1.985 -1.432
C 0.599 2.179 -0.273
S 1.378 1.607 1.257
C 1.510 -0.167 0.881
C 0.241 -0.771 0.378
C -0.965 -0.906 1.010
C -1.965 -1.480 0.179
C -1.509 -1.763 -1.077
S 0.143 -1.347 -1.242
H 1.134 1.129 -1.800
H -0.379 1.704 -0.364
H 0.465 3.248 -0.128
H 2.316 -0.317 0.164
H 1.814 -0.630 1.819
H -1.129 -0.585 2.028
H -2.977 -1.677 0.499
H -2.044 -2.207 -1.898

COC(=O)CCc1cccs1

- 1: C1-O2-C3-O4 0°; O2-C3-C5-C6 -149°; C3-C5-C6-C7 67°; C5-C6-C7-C8 -91° | 0.00
- 2: C1-O2-C3-O4 -1°; O2-C3-C5-C6 153°; C3-C5-C6-C7 -70°; C5-C6-C7-C8 91° | 0.00
- 3: C1-O2-C3-O4 0°; O2-C3-C5-C6 -152°; C3-C5-C6-C7 74°; C5-C6-C7-C8 106° | 0.41
- 4: C1-O2-C3-O4 0°; O2-C3-C5-C6 -176°; C3-C5-C6-C7 179°; C5-C6-C7-C8 -104° | 0.59
- 5: C1-O2-C3-O4 2°; O2-C3-C5-C6 50°; C3-C5-C6-C7 57°; C5-C6-C7-C8 -100° | 0.93